## Reaction enthalpies from bond strengths, calculated (gas phase, 298.15 K, bond dissociation enthalpies in kJ/mol, ±2 kJ/mol)

COC(C)=NCC(N)=O + OO (hydrogen peroxide) -> COC(C)=NCC(=O)O + NO (hydroxylamine)
Broken: C-N in COC(C)=NCC(N)=O 424, O-O in OO (hydrogen peroxide) 210
Formed: C-O in COC(C)=NCC(=O)O 460, N-O in NO (hydroxylamine) 266
ΔH = 634 - 726 = -92 kJ/mol